## Tautomeric equilibria, computed (gas phase, 298.15 K, ±1.7 kJ/mol)

tautomer A,tautomer B,ΔH (A to B) (kJ/mol),ΔG (A to B) (kJ/mol)
C=C(O)ONC,CNOC(C)=O,-105.9,-109.2
Fc1nn[nH]c1F,Fc1n[nH]nc1F,-33.8,-31.9
N=C(O)COC(O)C=O,NC(=O)COC(=O)CO,-122.8,-126.0
NC(O)=COC(O)=CO,NC(=O)COC(=O)CO,-212.4,-215.8
N=C(O)COC(O)=CO,NC(=O)COC(=O)CO,-164.0,-166.7
NC(O)=COC(O)C=O,NC(=O)COC(=O)CO,-172.8,-174.1
CNC(O)=CC(C)(C)C,CNC(=O)CC(C)(C)C,-111.1,-115.7
CN=C(O)CC(C)(C)C,CNC(=O)CC(C)(C)C,-55.1,-60.6
CNC1=CC=CCC1=O,CNc1ccccc1O,-51.4,-47.6
C=C(O)ON=CC1CC1,CC(=O)ON=CC1CC1,-92.4,-93.1
C=C(O)ON=CCC#N,CC(=O)ON=CCC#N,-92.7,-93.4
C=CCC#CC=C(O)O,C=CCC#CCC(=O)O,-70.1,-70.3
OC(O)=CC(F)(F)F,O=C(O)CC(F)(F)F,-86.4,-86.9
Cc1cc[nH]c(=O)c1F,Cc1ccnc(O)c1F,-0.8,-0.5
C=C(O)OCC(C)CF,CC(=O)OCC(C)CF,-108.5,-110.4
CSc1no[nH]c1=NO,CSc1nonc1NO,-46.1,-47.0
CSC1=C(N=O)NON1,CSc1nonc1NO,-207.6,-206.4